Calculated electron affinities of radicals (gas phase, 298.15 K, ±0.6 kcal/mol)

| radical | anion | electron affinity (kcal/mol) |
| --- | --- | --- |
| [CH2]C(=O)OCS(=O)(=O)NCS(C)(=O)=O | [CH2-]C(=O)OCS(=O)(=O)NCS(C)(=O)=O | 64.8 |
| CC(=O)O[CH]S(=O)(=O)NCS(C)(=O)=O | CC(=O)O[CH-]S(=O)(=O)NCS(C)(=O)=O | 62.3 |
| CC(=O)OCS(=O)(=O)[N]CS(C)(=O)=O | CC(=O)OCS(=O)(=O)[N-]CS(C)(=O)=O | 93.6 |
| CC(=O)OCS(=O)(=O)N[CH]S(C)(=O)=O | CC(=O)OCS(=O)(=O)N[CH-]S(C)(=O)=O | 60.0 |
| [CH2]S(=O)(=O)CNS(=O)(=O)COC(C)=O | [CH2-]S(=O)(=O)CNS(=O)(=O)COC(C)=O | 67.6 |